Conformers of O=[N+]([O-])c1ccc(/C(=C/CO)C2CC2)cc1, computed (gas phase, atoms numbered as in the SMILES, hydrogens last, machine-learned potential, ±0.1 kcal/mol)

conformer  shape                                                                                             energy above the lowest (kcal/mol)
1          O1-N2-C4-C5 -180°; C6-C7-C8-C9 -146°; C8-C9-C10-O11 127°; C9-C10-O11-H22 -60°; C7-C8-C12-C13 49°  0.00
2          O1-N2-C4-C5 -1°; C6-C7-C8-C9 34°; C8-C9-C10-O11 133°; C9-C10-O11-H22 171°; C7-C8-C12-C13 50°      0.43
3          O1-N2-C4-C5 2°; C6-C7-C8-C9 -31°; C8-C9-C10-O11 152°; C9-C10-O11-H22 178°; C7-C8-C12-C13 -123°    0.69